Tautomers (computed, isolated molecules, 298.15 K, ±0.4 kcal/mol)

| tautomer A | tautomer B | ΔH (A to B) (kcal/mol) | ΔG (A to B) (kcal/mol) | B at equilibrium (%) |
| --- | --- | --- | --- | --- |
| NNC1OCC1C(=O)O | NNC1OCC1=C(O)O | 23.1 | 23.4 | <1 |